Computed conformers (gas phase, atoms numbered as in the SMILES, hydrogens last, machine-learned potential, ±0.4 kJ/mol):

**N#Cc1ccc([C@@H]2CCC=C[C@@H]2CN)cc1**

conformer  shape                                                           energy above the lowest (kJ/mol)
1          C5-C6-C7-C8 -97°; C11-C12-C13-N14 178°; C12-C13-N14-H29 76°     0.0
2          C5-C6-C7-C8 22°; C11-C12-C13-N14 55°; C12-C13-N14-H29 -75°      0.9
3          C5-C6-C7-C8 -100°; C11-C12-C13-N14 175°; C12-C13-N14-H29 171°   1.5
4          C5-C6-C7-C8 81°; C11-C12-C13-N14 65°; C12-C13-N14-H29 70°       2.4
5          C5-C6-C7-C8 -157°; C11-C12-C13-N14 149°; C12-C13-N14-H29 -168°  2.4

**CC(=O)c1ccccc1CO**

conformer  shape                                                                                        energy above the lowest (kJ/mol)
1          C1-C2-C4-C5 -21°; C8-C9-C10-O11 -104°; C9-C10-O11-H21 -73°; hydrogen bond O11-H···O3 1.97 Å  0.0
2          C1-C2-C4-C5 3°; C8-C9-C10-O11 -2°; C9-C10-O11-H21 179°                                       9.5

**CC(=O)Nc1ccc(NC(C)=O)o1**

conformer  shape                                                                       energy above the lowest (kJ/mol)
1          C1-C2-N4-C5 178°; C2-N4-C5-C6 1°; C7-C8-N9-C10 0°; C8-N9-C10-C11 -179°      0.0
2          C1-C2-N4-C5 -1°; C2-N4-C5-C6 1°; C7-C8-N9-C10 -1°; C8-N9-C10-C11 -180°      8.0
3          C1-C2-N4-C5 179°; C2-N4-C5-C6 0°; C7-C8-N9-C10 -180°; C8-N9-C10-C11 0°      14.7
4          C1-C2-N4-C5 -179°; C2-N4-C5-C6 -1°; C7-C8-N9-C10 -179°; C8-N9-C10-C11 178°  17.0
5          C1-C2-N4-C5 0°; C2-N4-C5-C6 0°; C7-C8-N9-C10 0°; C8-N9-C10-C11 0°           18.8

**N#Cc1nc(CO)co1**

conformer  shape                                  energy above the lowest (kJ/mol)
1          N4-C5-C6-O7 59°; C5-C6-O7-H12 -57°     0.0
2          N4-C5-C6-O7 -180°; C5-C6-O7-H12 -179°  0.5